Conformers of N#Cc1ccc(/C=C\[C@H]2C[C@@H]2[N+](=O)[O-])cc1, computed (isolated molecules, atoms numbered as in the SMILES, hydrogens last, ±0.1 kcal/mol)

conformer	shape	energy above the lowest (kcal/mol)
1	C5-C6-C7-C8 141°; C7-C8-C9-C10 138°; C10-C11-N12-O13 149°	0.00
2	C5-C6-C7-C8 146°; C7-C8-C9-C10 -120°; C10-C11-N12-O13 -36°	0.14
3	C5-C6-C7-C8 36°; C7-C8-C9-C10 46°; C10-C11-N12-O13 -33°	0.70